## Calculated tautomers (gas phase, 298.15 K, ±0.7 kcal/mol)

tautomer A,tautomer B,ΔH (A to B) (kcal/mol),ΔG (A to B) (kcal/mol)
CC(=O)Oc1nc2ccc(C)cc2[nH]1,C=C(O)Oc1nc2ccc(C)cc2[nH]1,21.4,22.1
CC(=O)Oc1nc2ccc(C)cc2[nH]1,CC(=O)Oc1nc2cc(C)ccc2[nH]1,0.1,0.1
CC(=O)Oc1nc2ccc(C)cc2[nH]1,C=C(O)Oc1nc2cc(C)ccc2[nH]1,21.4,22.1
CC(=O)Oc1nc2ccc(C3CC3)cc2[nH]1,C=C(O)Oc1nc2cc(C3CC3)ccc2[nH]1,21.4,22.0
CC(=O)Oc1nc2ccc(C3CC3)cc2[nH]1,CC(=O)Oc1nc2cc(C3CC3)ccc2[nH]1,0.1,0.2
CC(=O)Oc1nc2ccc(C3CC3)cc2[nH]1,C=C(O)Oc1nc2ccc(C3CC3)cc2[nH]1,21.9,22.4